Computed conformers (isolated molecules, atoms numbered as in the SMILES, hydrogens last, from a machine-learned potential, ±0.4 kJ/mol)

**COCC(=O)/C=C/OC(C)=O**

conformer: shape, ΔE (kJ/mol)
- 1: C1-O2-C3-C4 180°; O2-C3-C4-O5 178°; C3-C4-C6-C7 180°; C6-C7-O8-C9 -180°; C7-O8-C9-C10 179°, 0.00
- 2: C1-O2-C3-C4 73°; O2-C3-C4-O5 -154°; C3-C4-C6-C7 179°; C6-C7-O8-C9 180°; C7-O8-C9-C10 180°, 0.33
- 3: C1-O2-C3-C4 67°; O2-C3-C4-O5 -138°; C3-C4-C6-C7 5°; C6-C7-O8-C9 -177°; C7-O8-C9-C10 -177°, 0.50
- 4: C1-O2-C3-C4 74°; O2-C3-C4-O5 -2°; C3-C4-C6-C7 178°; C6-C7-O8-C9 177°; C7-O8-C9-C10 179°, 4.06
- 5: C1-O2-C3-C4 -75°; O2-C3-C4-O5 1°; C3-C4-C6-C7 -2°; C6-C7-O8-C9 178°; C7-O8-C9-C10 179°, 4.40

**CP(C)[C@@H]1CC[C@@H](O)[C@@H]2c3ccccc3CN(P(C)C)[C@@H]21**

- 1: C1-P2-C4-C5 -173°; C6-C7-O8-H34 -176°; C16-N17-P18-C19 66°; P2 on C4 equatorial; O8 on C7 equatorial; C10 on C9 equatorial; N17 on C21 axial, 0.00
- 2: C1-P2-C4-C5 -108°; C6-C7-O8-H34 -175°; C16-N17-P18-C19 38°; P2 on C4 equatorial; O8 on C7 equatorial; C10 on C9 equatorial; N17 on C21 axial, 3.28
- 3: C1-P2-C4-C5 -163°; C6-C7-O8-H34 -176°; C16-N17-P18-C19 -55°; P2 on C4 axial; O8 on C7 axial; C10 on C9 axial; N17 on C21 equatorial, 17.98
- 4: C1-P2-C4-C5 -163°; C6-C7-O8-H34 -57°; C16-N17-P18-C19 92°; P2 on C4 axial; O8 on C7 axial; C10 on C9 axial; N17 on C21 equatorial, 18.40

**CP(C)[C@@H]1CC[C@@H](O)[C@H]2c3ccccc3CN(P(C)C)[C@@H]21**

- 1: C1-P2-C4-C5 20°; C6-C7-O8-H34 173°; C16-N17-P18-C19 -165°; P2 on C4 axial; O8 on C7 axial; C10 on C9 equatorial; N17 on C21 equatorial, 0.00
- 2: C1-P2-C4-C5 -83°; C6-C7-O8-H34 -180°; C16-N17-P18-C19 34°; P2 on C4 axial; O8 on C7 axial; C10 on C9 equatorial; N17 on C21 equatorial, 3.62
- 3: C1-P2-C4-C5 -68°; C6-C7-O8-H34 179°; C16-N17-P18-C19 74°, 9.08
- 4: C1-P2-C4-C5 -90°; C6-C7-O8-H34 -66°; C16-N17-P18-C19 37°; P2 on C4 axial; O8 on C7 axial; C10 on C9 equatorial; N17 on C21 equatorial, 11.18
- 5: C1-P2-C4-C5 -82°; C6-C7-O8-H34 -67°; C16-N17-P18-C19 35°; P2 on C4 axial; O8 on C7 axial; C10 on C9 equatorial; N17 on C21 equatorial, 11.28